## Electron affinities of radicals, computed (isolated molecules, 298.15 K, machine-learned potential, ±1.9 kJ/mol)

| radical | anion | electron affinity (kJ/mol) |
| --- | --- | --- |
| CCc1ccc(C[O])s1 | CCc1ccc(C[O-])s1 | 212 |
| N#C[C]1COCSC1 | N#C[C-]1COCSC1 | 195 |
| [NH]C=CC=CCN | [NH-]C=CC=CCN | 144 |
| [NH]CC=CC=CN | [NH-]CC=CC=CN | 83 |
| FC1=C[N]C(F)=N1 | Fc1c[n-]c(F)n1 | 276 |
| [CH2]S(=O)(=O)C=CC#N | [CH2-]S(=O)(=O)C=CC#N | 305 |
| N#C[CH]C(=O)NCC=O | N#C[CH-]C(=O)NCC=O | 265 |
| N#CCC(=O)[N]CC=O | N#CCC(=O)[N-]CC=O | 355 |
| N#CCC(=O)N[CH]C=O | N#CCC(=O)N[CH-]C=O | 223 |
| N#C[CH]c1ccn[nH]1 | N#C[CH-]c1ccn[nH]1 | 200 |
| N#CCC1=CC=N[N]1 | N#CCc1ccn[n-]1 | 323 |
| [C]#CC(C)Cl | [C-]#CC(C)Cl | 325 |
| CSC(C)C[S] | CSC(C)C[S-] | 218 |